# Reaction enthalpies from bond strengths (calculated, gas phase, 298.15 K, bond dissociation enthalpies in kJ/mol, ±2 kJ/mol)

COC(=O)CNC(=O)c1cccc(N(C)C)c1 + water, O -> methyl hydroperoxide, COO + CN(C)c1cccc(C(=O)NCC=O)c1: ΔH 356.0 kJ/mol
  broken: O-C in COC(=O)CNC(=O)c1cccc(N(C)C)c1 427.3, O-H in water, O 496.4
  formed: O-O in methyl hydroperoxide, COO 184.3, C-H in CN(C)c1cccc(C(=O)NCC=O)c1 383.4

N#CCCC[N+](=O)[O-] + hydrogen, [H][H] -> CCC#N + nitromethane, C[N+](=O)[O-]: ΔH -38.8 kJ/mol
  broken: C-C in N#CCCC[N+](=O)[O-] 378.9, H-H in hydrogen, [H][H] 435.4
  formed: C-H in CCC#N 430.4, C-H in nitromethane, C[N+](=O)[O-] 422.7

CC(=O)COC(=O)C(O)C(C)(C)C + chloromethane, CCl -> acetone, CC(C)=O + CC(C)(C)C(O)C(=O)OCCl: ΔH -7.3 kJ/mol
  broken: C-C in CC(=O)COC(=O)C(O)C(C)(C)C 341.6, C-Cl in chloromethane, CCl 349.7
  formed: C-C in acetone, CC(C)=O 352.2, C-Cl in CC(C)(C)C(O)C(=O)OCCl 346.4

C=CCC1CCO1 + hydrogen chloride, Cl -> ClCC1CCO1 + ethylene, C=C: ΔH 36.2 kJ/mol
  broken: C-C in C=CCC1CCO1 421.3, Cl-H in hydrogen chloride, Cl 431.1
  formed: C-Cl in ClCC1CCO1 354.1, C-H in ethylene, C=C 462.1

Nc1cc2ccccc2o1 + hydrogen chloride, Cl -> Clc1cc2ccccc2o1 + ammonia, N: ΔH 30.8 kJ/mol
  broken: C-N in Nc1cc2ccccc2o1 471.9, Cl-H in hydrogen chloride, Cl 431.1
  formed: C-Cl in Clc1cc2ccccc2o1 423.6, N-H in ammonia, N 448.6

O=C1CCC(O)CC1Cc1ccccc1 + chloromethane, CCl -> methanol, CO + O=C1CCC(Cl)CC1Cc1ccccc1: ΔH 9.3 kJ/mol
  broken: O-C in O=C1CCC(O)CC1Cc1ccccc1 402.4, C-Cl in chloromethane, CCl 349.7
  formed: O-C in methanol, CO 384.1, C-Cl in O=C1CCC(Cl)CC1Cc1ccccc1 358.7